Calculated reaction enthalpies from bond strengths (isolated molecules, 298.15 K, bond dissociation enthalpies in kcal/mol, from a machine-learned potential, ±0.4 kcal/mol)

NCCSCCl + hydrogen ([H][H]) -> NCCS + chloromethane (CCl): ΔH -10.7 kcal/mol
  broken: S-C in NCCSCCl 71.3, H-H in hydrogen ([H][H]) 104.1
  formed: S-H in NCCS 87.0, C-H in chloromethane (CCl) 99.1

NCCSCS + hydrogen sulfide (S) -> NCCS + SCS: ΔH 3.9 kcal/mol
  broken: C-S in NCCSCS 75.5, S-H in hydrogen sulfide (S) 90.9
  formed: C-S in NCCS 75.9, S-H in SCS 86.6

NCSCC(F)(F)F + chlorine (ClCl) -> hydrogen chloride (Cl) + NC(Cl)SCC(F)(F)F: ΔH -31.6 kcal/mol
  broken: H-C in NCSCC(F)(F)F 89.6, Cl-Cl in chlorine (ClCl) 57.8
  formed: H-Cl in hydrogen chloride (Cl) 103.0, C-Cl in NC(Cl)SCC(F)(F)F 76.0

NCSCC(N)=O + methane (C) -> CNC(=O)CSCN + hydrogen ([H][H]): ΔH 17.1 kcal/mol
  broken: N-H in NCSCC(N)=O 112.6, C-H in methane (C) 104.7
  formed: N-C in CNC(=O)CSCN 96.1, H-H in hydrogen ([H][H]) 104.1

NCSCC=O + methane (C) -> CC(=O)CSCN + hydrogen ([H][H]): ΔH 5.5 kcal/mol
  broken: C-H in NCSCC=O 90.8, C-H in methane (C) 104.7
  formed: C-C in CC(=O)CSCN 85.9, H-H in hydrogen ([H][H]) 104.1

NCSCN + chloromethane (CCl) -> CCSCN + NCl: ΔH 20.0 kcal/mol
  broken: C-N in NCSCN 79.4, C-Cl in chloromethane (CCl) 83.6
  formed: C-C in CCSCN 81.7, N-Cl in NCl 61.3